Geometry and vibrations, computed (isolated molecules, Å, at the energy minimum):

O=CC(=O)/C=C/[C@@H](O)c1ccccc1, C11H10O3:

24
C11H10O3
O -0.792 -3.855 -3.023
C -0.311 -2.936 -3.635
C -0.230 -1.515 -3.088
O 0.305 -0.679 -3.791
C -0.802 -1.269 -1.756
C -0.743 -0.045 -1.223
C -1.280 0.321 0.122
O -1.938 -0.809 0.666
C -0.165 0.816 1.020
C -0.135 2.137 1.454
C 0.892 2.583 2.282
C 1.892 1.705 2.680
C 1.865 0.380 2.248
C 0.844 -0.062 1.420
H 0.118 -3.041 -4.645
H -1.267 -2.095 -1.239
H -0.265 0.752 -1.781
H -1.992 1.145 -0.018
H -2.138 -0.617 1.585
H -0.918 2.819 1.148
H 0.908 3.610 2.616
H 2.690 2.047 3.323
H 2.643 -0.304 2.556
H 0.818 -1.088 1.079

Vibrational wavenumbers, cm⁻¹: 22, 24, 52, 107, 110, 140, 154, 219, 251, 260, 290, 342, 357, 409, 518, 534, 568, 607, 626, 649, 689, 711, 777, 806, 862, 895, 911, 935, 974, 991, 1009, 1010, 1019, 1024, 1048, 1098, 1134, 1174, 1183, 1197, 1221, 1232, 1292, 1315, 1343, 1352, 1364, 1377, 1411, 1490, 1530, 1635, 1652, 1683, 1734, 1771, 2977, 2990, 3169, 3172, 3182, 3190, 3200, 3210, 3227, 3843
Zero-point energy: 116.1 kcal/mol
Entropy at 298.15 K (vibrations below 60 cm^-1 counted as 60): 481.0 J/(mol K)
Rotational constants (GHz): 1.483, 0.303, 0.296

C[Si](C)(C)c1ccc(-c2ccncc2)s1, C12H15NSSi:

30
C12H15NSSi
C -1.205 -3.449 -0.340
Si -1.535 -2.167 0.973
C -3.306 -1.590 0.867
C -1.164 -2.835 2.674
C -0.397 -0.714 0.689
C 0.383 -0.048 1.608
C 1.125 1.027 1.063
C 0.913 1.193 -0.284
C 1.503 2.191 -1.176
C 0.926 2.519 -2.403
C 1.533 3.473 -3.207
N 2.654 4.122 -2.882
C 3.201 3.805 -1.704
C 2.679 2.861 -0.832
S -0.197 0.009 -0.859
H -1.376 -3.038 -1.337
H -0.173 -3.797 -0.297
H -1.861 -4.312 -0.220
H -3.508 -0.817 1.609
H -3.998 -2.416 1.041
H -3.521 -1.173 -0.117
H -1.362 -2.090 3.446
H -0.122 -3.144 2.758
H -1.790 -3.703 2.885
H 0.420 -0.326 2.652
H 1.773 1.667 1.642
H 0.008 2.047 -2.728
H 1.093 3.734 -4.161
H 4.112 4.330 -1.449
H 3.193 2.641 0.092

Vibrational wavenumbers, cm⁻¹: 8, 31, 49, 65, 106, 137, 154, 170, 172, 176, 183, 194, 226, 271, 289, 314, 382, 388, 431, 490, 557, 598, 625, 651, 675, 679, 700, 706, 711, 749, 762, 771, 775, 818, 837, 864, 866, 869, 875, 907, 978, 984, 1003, 1007, 1026, 1089, 1097, 1112, 1225, 1244, 1252, 1274, 1289, 1290, 1297, 1338, 1364, 1444, 1456, 1458, 1460, 1468, 1469, 1474, 1477, 1525, 1567, 1599, 1644, 3027, 3028, 3030, 3110, 3111, 3112, 3116, 3117, 3118, 3172, 3174, 3194, 3200, 3204, 3219
Zero-point energy: 148.8 kcal/mol
Entropy at 298.15 K (vibrations below 60 cm^-1 counted as 60): 543.0 J/(mol K)
Rotational constants (GHz): 1.448, 0.213, 0.198

N#CC[C@@H](CC=O)CCCl, C7H10ClNO:

20
C7H10ClNO
N -1.047 -1.442 2.802
C -1.340 -0.817 1.875
C -1.635 -0.019 0.683
C -0.395 0.150 -0.209
C 0.735 0.850 0.532
C 0.433 2.265 0.944
O -0.583 2.856 0.667
C 0.032 -1.209 -0.761
C 1.195 -1.181 -1.731
Cl 0.858 -0.133 -3.142
H -2.429 -0.515 0.124
H -2.005 0.955 0.996
H -0.702 0.787 -1.039
H 1.035 0.292 1.426
H 1.632 0.912 -0.092
H 1.228 2.764 1.525
H 0.314 -1.868 0.066
H -0.823 -1.669 -1.259
H 2.108 -0.804 -1.280
H 1.389 -2.174 -2.126

Vibrational wavenumbers, cm⁻¹: 28, 48, 70, 119, 142, 176, 192, 238, 299, 343, 380, 398, 474, 613, 676, 696, 749, 801, 872, 880, 927, 973, 985, 1030, 1077, 1118, 1131, 1200, 1219, 1234, 1272, 1315, 1333, 1354, 1362, 1410, 1415, 1426, 1456, 1484, 1487, 1504, 1779, 2292, 2942, 3022, 3024, 3060, 3072, 3074, 3088, 3099, 3128, 3154
Zero-point energy: 101.0 kcal/mol
Entropy at 298.15 K (vibrations below 60 cm^-1 counted as 60): 440.9 J/(mol K)
Rotational constants (GHz): 1.427, 0.699, 0.534

C[S@@](=O)/C=N/CCN, C4H10N2OS:

18
C4H10N2OS
C 2.377 0.800 1.752
S 1.307 -0.601 2.092
O 0.835 -0.496 3.492
C -0.070 -0.036 1.070
N 0.100 0.351 -0.116
C -1.089 0.697 -0.884
C -1.208 -0.244 -2.069
N -1.408 -1.608 -1.593
H 2.519 0.863 0.676
H 1.902 1.697 2.141
H 3.317 0.609 2.262
H -1.028 -0.125 1.594
H -0.966 1.718 -1.242
H -1.995 0.632 -0.273
H -0.326 -0.121 -2.705
H -2.083 0.047 -2.650
H -1.634 -2.223 -2.363
H -0.552 -1.960 -1.183

Vibrational wavenumbers, cm⁻¹: 24, 60, 121, 133, 185, 211, 250, 294, 319, 365, 393, 418, 536, 688, 806, 851, 882, 891, 938, 953, 984, 1028, 1112, 1120, 1128, 1194, 1249, 1299, 1327, 1348, 1382, 1429, 1454, 1469, 1492, 1508, 1660, 1686, 3006, 3017, 3041, 3051, 3092, 3094, 3163, 3168, 3511, 3596
Zero-point energy: 92.8 kcal/mol
Entropy at 298.15 K (vibrations below 60 cm^-1 counted as 60): 414.7 J/(mol K)
Rotational constants (GHz): 3.871, 0.767, 0.714

O=C=NCC1CCC1, C6H9NO:

17
C6H9NO
O -2.346 2.539 2.501
C -1.812 1.728 1.846
N -1.168 0.990 1.150
C -1.286 -0.384 0.697
C -0.130 -0.752 -0.204
C 1.315 -0.523 0.289
C 1.691 -0.127 -1.156
C 0.193 0.139 -1.422
H -1.306 -1.043 1.566
H -2.229 -0.502 0.160
H -0.262 -1.788 -0.518
H 1.836 -1.360 0.748
H 1.355 0.339 0.954
H 2.383 0.700 -1.290
H 2.047 -0.986 -1.722
H -0.064 1.176 -1.211
H -0.219 -0.148 -2.387

Vibrational wavenumbers, cm⁻¹: 14, 81, 137, 154, 254, 301, 541, 594, 631, 648, 758, 775, 871, 889, 916, 940, 975, 988, 1104, 1112, 1154, 1204, 1252, 1255, 1263, 1273, 1279, 1325, 1376, 1395, 1462, 1483, 1491, 1496, 1520, 2331, 3034, 3061, 3065, 3067, 3071, 3083, 3119, 3125, 3138
Zero-point energy: 90.1 kcal/mol
Entropy at 298.15 K (vibrations below 60 cm^-1 counted as 60): 372.5 J/(mol K)
Rotational constants (GHz): 5.405, 0.978, 0.957

O=C1C=CC(=O)C([N+](=O)[O-])=C1, C6H3NO4:

14
C6H3NO4
O 0.891 -0.573 -2.745
C 0.471 -0.170 -1.678
C -0.147 1.166 -1.544
C -0.602 1.614 -0.366
C -0.508 0.800 0.863
O -0.848 1.217 1.948
C 0.078 -0.557 0.694
N 0.107 -1.402 1.887
O -0.978 -1.698 2.353
O 1.201 -1.747 2.303
C 0.562 -1.012 -0.463
H -0.200 1.755 -2.448
H -1.045 2.592 -0.244
H 1.018 -1.987 -0.560

Vibrational wavenumbers, cm⁻¹: 29, 88, 123, 178, 238, 305, 319, 425, 459, 474, 523, 611, 647, 708, 783, 790, 826, 856, 893, 935, 1015, 1066, 1120, 1217, 1310, 1360, 1398, 1411, 1607, 1642, 1679, 1721, 1734, 3201, 3211, 3216
Zero-point energy: 54.5 kcal/mol
Entropy at 298.15 K (vibrations below 60 cm^-1 counted as 60): 395.7 J/(mol K)
Rotational constants (GHz): 1.937, 0.925, 0.675